Calculated conformers (isolated molecules, atoms numbered as in the SMILES, hydrogens last, ±0.4 kJ/mol)

C[S@](=O)CC(=S)OCC#N:

conformer: shape, energy above the lowest (kJ/mol)
1: C1-S2-C4-C5 -58°; S2-C4-C5-S6 -69°; C4-C5-O7-C8 -174°; C5-O7-C8-C9 77°, 0.00
2: C1-S2-C4-C5 50°; S2-C4-C5-S6 -105°; C4-C5-O7-C8 -172°; C5-O7-C8-C9 72°, 1.57
3: C1-S2-C4-C5 77°; S2-C4-C5-S6 -92°; C4-C5-O7-C8 -171°; C5-O7-C8-C9 -178°, 1.59
4: C1-S2-C4-C5 174°; S2-C4-C5-S6 78°; C4-C5-O7-C8 175°; C5-O7-C8-C9 78°, 3.90
5: C1-S2-C4-C5 171°; S2-C4-C5-S6 76°; C4-C5-O7-C8 174°; C5-O7-C8-C9 177°, 4.82

C[S@](=O)CC(=S)OCCCl:

1: C1-S2-C4-C5 75°; S2-C4-C5-S6 -93°; C4-C5-O7-C8 -169°; C5-O7-C8-C9 83°; O7-C8-C9-Cl10 176°, 0.00
2: C1-S2-C4-C5 70°; S2-C4-C5-S6 -96°; C4-C5-O7-C8 -173°; C5-O7-C8-C9 174°; O7-C8-C9-Cl10 69°, 1.99
3: C1-S2-C4-C5 -61°; S2-C4-C5-S6 -72°; C4-C5-O7-C8 -176°; C5-O7-C8-C9 174°; O7-C8-C9-Cl10 -67°, 2.72
4: C1-S2-C4-C5 68°; S2-C4-C5-S6 -97°; C4-C5-O7-C8 -172°; C5-O7-C8-C9 171°; O7-C8-C9-Cl10 180°, 3.09
5: C1-S2-C4-C5 -55°; S2-C4-C5-S6 124°; C4-C5-O7-C8 177°; C5-O7-C8-C9 -165°; O7-C8-C9-Cl10 68°, 4.83

C[S@](=O)CC(=S)OCCN:

1: C1-S2-C4-C5 63°; S2-C4-C5-S6 -100°; C4-C5-O7-C8 -171°; C5-O7-C8-C9 160°; O7-C8-C9-N10 -63°; hydrogen bond N10-H···O3 2.28 Å, 0.00
2: C1-S2-C4-C5 173°; S2-C4-C5-S6 90°; C4-C5-O7-C8 170°; C5-O7-C8-C9 -154°; O7-C8-C9-N10 63°, 5.11
3: C1-S2-C4-C5 -67°; S2-C4-C5-S6 117°; C4-C5-O7-C8 176°; C5-O7-C8-C9 -172°; O7-C8-C9-N10 64°, 6.46
4: C1-S2-C4-C5 -72°; S2-C4-C5-S6 107°; C4-C5-O7-C8 179°; C5-O7-C8-C9 -179°; O7-C8-C9-N10 -62°, 9.79
5: C1-S2-C4-C5 -59°; S2-C4-C5-S6 -70°; C4-C5-O7-C8 -177°; C5-O7-C8-C9 177°; O7-C8-C9-N10 -63°, 10.25

C[S@](=O)CC(=S)OCc1ccc(C#N)cc1:

1: C1-S2-C4-C5 55°; S2-C4-C5-S6 -100°; C4-C5-O7-C8 -174°; C5-O7-C8-C9 76°; O7-C8-C9-C10 38°, 0.00
2: C1-S2-C4-C5 70°; S2-C4-C5-S6 -97°; C4-C5-O7-C8 -170°; C5-O7-C8-C9 164°; O7-C8-C9-C10 -47°, 1.79
3: C1-S2-C4-C5 171°; S2-C4-C5-S6 87°; C4-C5-O7-C8 169°; C5-O7-C8-C9 -161°; O7-C8-C9-C10 45°, 6.69
4: C1-S2-C4-C5 168°; S2-C4-C5-S6 -140°; C4-C5-O7-C8 -179°; C5-O7-C8-C9 75°; O7-C8-C9-C10 23°, 9.57

C[S@](=O)COC(=S)CC1CCC1:

1: C1-S2-C4-O5 -170°; S2-C4-O5-C6 81°; C4-O5-C6-S7 4°; O5-C6-C8-C9 82°; C6-C8-C9-C10 -173°, 0.00
2: C1-S2-C4-O5 -69°; S2-C4-O5-C6 -86°; C4-O5-C6-S7 -1°; O5-C6-C8-C9 -94°; C6-C8-C9-C10 67°, 2.09
3: C1-S2-C4-O5 -66°; S2-C4-O5-C6 -86°; C4-O5-C6-S7 1°; O5-C6-C8-C9 84°; C6-C8-C9-C10 -69°, 4.53
4: C1-S2-C4-O5 -177°; S2-C4-O5-C6 -175°; C4-O5-C6-S7 -4°; O5-C6-C8-C9 -83°; C6-C8-C9-C10 173°, 4.54
5: C1-S2-C4-O5 -176°; S2-C4-O5-C6 -174°; C4-O5-C6-S7 -3°; O5-C6-C8-C9 -70°; C6-C8-C9-C10 -67°, 4.70